Reaction energies, computed (isolated molecules, 298.15 K, ±3 kJ/mol)

reaction,type,heat of reaction (kJ/mol),Gibbs energy of reaction (kJ/mol)
COC(C)=NCB(O)O + ClCl -> COC(C)=NC(Cl)B(O)O + Cl,chlorination of a saturated carbon,-121.7,-119.1
COC(C)=NCB(O)O + [H][H] -> COC(C)NCB(O)O,hydrogenation of the C=N bond,-43.3,-6.0
COC(C)=NCC(N)=O + C -> CC + COC=NCC(N)=O,exchange of groups with methane,34.5,31.8
COC(C)=NCC(N)=O + ClCl -> COC(C)=NC(Cl)C(N)=O + Cl,chlorination of a saturated carbon,-116.7,-113.2
COC(C)=NCC1CO1 + C -> CC1CO1 + CN=C(C)OC,exchange of groups with methane,20.5,7.7
COC(C)=NCC1CO1 + C -> CC + COC=NCC1CO1,exchange of groups with methane,32.5,28.3
COC(C)=NCCC#N + ClCl -> COC(C)=NCC(Cl)C#N + Cl,chlorination of a saturated carbon,-101.6,-99.6
COC(C)=NCCC#N + C -> CC#N + CCN=C(C)OC,exchange of groups with methane,12.5,5.2
COC(C)=NCCF + C -> CCF + CN=C(C)OC,exchange of groups with methane,18.6,7.1
COC(C)=NCCF + ClCl -> COC(CCl)=NCCF + Cl,chlorination of a saturated carbon,-103.7,-100.4
COC(C)=NCCN + [H][H] -> COC(C)NCCN,hydrogenation of the C=N bond,-53.0,-14.5
COC(C)=NCCN + ClCl -> CC(=NCCN)OCCl + Cl,chlorination of a saturated carbon,-123.8,-121.8
COC(C)=NCF + [H][H] -> COC(C)NCF,hydrogenation of the C=N bond,-65.1,-28.4
COC(C)=NCF + C -> CC + COC=NCF,exchange of groups with methane,24.9,22.4
COC(C)=NCN + ClCl -> CC(=NCN)OCCl + Cl,chlorination of a saturated carbon,-122.4,-121.2
COC(C)=NCO + C -> CC + COC=NCO,exchange of groups with methane,30.5,29.7
COC(C)=NCO + ClCl -> CC(=NCO)OCCl + Cl,chlorination of a saturated carbon,-119.8,-116.6
COC(C)=NCP(C)C + ClCl -> COC(C)=NCP(C)CCl + Cl,chlorination of a saturated carbon,-112.3,-108.3
COC(C)=NCP(C)C + C -> CC + COC=NCP(C)C,exchange of groups with methane,28.9,26.1
COC(C)=NCS + ClCl -> COC(C)=NC(S)Cl + Cl,chlorination of a saturated carbon,-118.8,-116.4
COC(C)=NCS + [H][H] -> COC(C)NCS,hydrogenation of the C=N bond,-51.7,-14.6
COC(C)=NCS(C)=O + C -> CC + COC=NCS(C)=O,exchange of groups with methane,33.8,29.6
COC(C)=NCS(C)=O + [H][H] -> COC(C)NCS(C)=O,hydrogenation of the C=N bond,-48.6,-11.2